Heats of reaction, calculated (isolated molecules, 298.15 K, ±3 kJ/mol)

reaction,ΔH (kJ/mol)
COC(=O)c1cccnc1 + ClCl ⇌ COC(=O)c1cncc(Cl)c1 + Cl,-117
COC(=O)c1cccnc1 + O[N+](=O)[O-] ⇌ COC(=O)c1ccc([N+](=O)[O-])nc1 + O,-115
COC(=O)c1cccnc1 + C ⇌ COC=O + Cc1cccnc1,38
COC(=O)c1cccnc1 + ClCl ⇌ COC(=O)c1cnccc1Cl + Cl,-102
COC(=O)c1cccnc1 + O[N+](=O)[O-] ⇌ COC(=O)c1cnccc1[N+](=O)[O-] + O,-90
COC(=O)c1cccnc1 + ClCl ⇌ O=C(OCCl)c1cccnc1 + Cl,-110
COC(=O)c1cccnc1 + O ⇌ CO + O=C(O)c1cccnc1,21